Tautomers (computed, isolated molecules, 298.15 K, ±3 kJ/mol):

tautomer A: tautomer B, ΔH (A to B) (kJ/mol), ΔG (A to B) (kJ/mol)
COC(=O)c1ccc(C)cc1: C=C1C=CC(C(=O)OC)C=C1, 132.9, 135.4
COC(=O)c1ccc(C)cc1: C=c1ccc(=C(O)OC)cc1, 192.6, 194.1
COC(=O)c1ccc(CC#N)cc1: COC(=O)C1C=CC(=CC#N)C=C1, 109.9, 110.0
COC(=O)c1ccc(CC#N)cc1: COC(O)=c1ccc(=CC#N)cc1, 157.0, 156.5
COC(=O)c1ccc(Cc2ccccc2)cc1: COC(=O)C1C=CC(=Cc2ccccc2)C=C1, 119.2, 119.3
COC(=O)c1ccc(Cc2ccccc2)cc1: COC(O)=c1ccc(=Cc2ccccc2)cc1, 176.4, 175.2
COC(=O)c1ccc(NC(C)=O)cc1: COC(O)=C1C=CC(=NC(C)=O)C=C1, 193.7, 192.9
COC(=O)c1ccc(NC(C)=O)cc1: COC(=O)C1C=CC(=NC(C)=O)C=C1, 147.5, 146.8
COC(=O)c1ccc(NC(C)=O)cc1: C=C(O)N=C1C=CC(C(=O)OC)C=C1, 216.0, 219.1
COC(=O)c1ccc(NC(C)=O)cc1: C=C(O)Nc1ccc(C(=O)OC)cc1, 99.9, 102.6